Distorted molecules, calculated positions (bohr), displacements from the relaxed shape (bohr), forces (hartree/bohr, ±0.00018) and work on the way back, half of force times distance (hartree). Atoms in the order of the SMILES, hydrogens last

Nc1ccc([C@](N)(O)COC(F)(F)F)cc1:

N1: at (6.682, 5.349, 2.472); moved by (-0.006, 0.160, 0.106); force (0.0257, -0.1622, -0.1481); work (0.0209)
C2: at (4.623, 3.876, 1.390); moved by (-0.031, 0.097, -0.073); force (0.0491, 0.0189, 0.0269); work (0.0008)
C3: at (2.277, 4.926, 1.345); moved by (0.045, 0.107, -0.019); force (-0.0619, -0.0569, -0.0364); work (0.0041)
C4: at (0.181, 3.484, 0.338); moved by (-0.050, 0.022, -0.004); force (0.0467, -0.0113, 0.0047); work (0.0013)
C5: at (0.562, 0.986, -0.580); moved by (-0.042, -0.054, 0.040); force (0.0488, 0.0625, 0.0314); work (0.0021)
C6: at (-1.327, -0.491, -1.663); moved by (0.241, 0.003, 0.010); force (-0.1377, -0.0547, -0.0460); work (0.0169)
N7: at (-0.712, -1.888, -3.935); moved by (0.020, 0.056, -0.111); force (-0.0189, -0.0669, 0.0689); work (0.0059)
O8: at (-3.552, 1.157, -2.293); moved by (0.014, -0.062, -0.066); force (0.0288, 0.0253, 0.0083); work (0.0009)
C9: at (-2.626, -2.364, 0.281); moved by (-0.174, -0.034, -0.077); force (0.1174, 0.0155, 0.0398); work (0.0120)
O10: at (-4.590, -3.616, -0.720); moved by (0.004, 0.043, -0.028); force (-0.0433, -0.0438, -0.0132); work (0.0008)
C11: at (-5.531, -5.650, 0.660); moved by (-0.033, -0.099, -0.064); force (0.0362, 0.0527, 0.0326); work (0.0042)
F12: at (-7.477, -6.484, -0.418); moved by (0.011, 0.032, 0.017); force (-0.0359, -0.0225, -0.0332); work (0.0008)
F13: at (-6.163, -4.945, 2.990); moved by (0.045, -0.162, -0.031); force (-0.0127, 0.0197, 0.0125); work (0.0021)
F14: at (-3.846, -7.382, 1.110); moved by (-0.038, 0.013, 0.046); force (0.0220, -0.0267, -0.0200); work (0.0011)
C15: at (2.959, 0.006, -0.442); moved by (-0.063, 0.008, 0.068); force (0.0526, 0.0149, 0.0043); work (0.0015)
C16: at (5.065, 1.451, 0.497); moved by (0.043, 0.107, -0.020); force (-0.0505, -0.0118, -0.0084); work (0.0016)
H17: at (6.232, 6.534, 3.512); moved by (0.019, -0.042, -0.066); force (-0.0515, 0.1369, 0.1246); work (0.0075)
H18: at (8.105, 4.230, 3.002); moved by (-0.033, 0.078, -0.021); force (0.0052, 0.0028, 0.0059); work (0.0000)
H19: at (1.861, 6.714, 1.975); moved by (-0.057, 0.003, -0.101); force (-0.0030, 0.0404, 0.0153); work (0.0006)
H20: at (-1.668, 4.186, 0.150); moved by (-0.040, -0.111, -0.115); force (-0.0170, 0.0147, 0.0025); work (0.0006)
H21: at (-0.299, -0.842, -5.306); moved by (-0.078, -0.088, -0.076); force (0.0157, 0.0472, -0.0574); work (0.0005)
H22: at (-2.145, -3.164, -4.406); moved by (0.001, -0.101, 0.058); force (0.0199, 0.0216, 0.0070); work (0.0009)
H23: at (-5.019, 0.195, -2.661); moved by (0.013, -0.028, -0.030); force (-0.0029, -0.0142, -0.0010); work (-0.0002)
H24: at (-0.913, -3.579, 1.004); moved by (0.048, 0.088, 0.193); force (-0.0339, 0.0056, -0.0191); work (0.0024)
H25: at (-2.988, -1.285, 1.988); moved by (0.060, 0.007, -0.040); force (-0.0153, 0.0064, -0.0023); work (0.0004)
H26: at (3.334, -1.801, -1.298); moved by (-0.002, 0.072, -0.034); force (0.0004, -0.0051, 0.0026); work (0.0002)
H27: at (6.894, 0.666, 0.624); moved by (0.004, 0.155, 0.055); force (0.0161, -0.0091, -0.0020); work (0.0007)

Sum of the work: 0.0907 hartree. Energy above the relaxed shape: 0.0854 hartree

O=C(/C=C\CCO)OCS:

O1: at (1.696, -0.734, 0.664); moved by (-0.103, 0.122, -0.044); force (-0.0263, -0.0612, -0.1226); work (-0.0003)
C2: at (0.959, -1.400, -1.823); moved by (-0.191, -0.237, -0.361); force (-0.0052, 0.1654, 0.2065); work (0.0564)
C3: at (-0.993, 0.676, -2.833); moved by (-0.203, 0.401, 0.014); force (0.3369, -0.6841, -0.3464); work (0.1738)
C4: at (-1.847, 2.267, -2.017); moved by (0.045, -0.112, -0.048); force (-0.3583, 0.5982, 0.2382); work (0.0473)
C5: at (-1.628, 3.622, 0.376); moved by (-0.186, 0.006, -0.156); force (0.1137, -0.0760, 0.0643); work (0.0158)
C6: at (-3.062, 2.383, 2.616); moved by (0.041, -0.050, 0.039); force (0.1345, 0.0322, 0.0497); work (-0.0029)
O7: at (-2.861, 3.885, 5.146); moved by (-0.121, 0.277, 0.192); force (0.0649, -0.0605, -0.0259); work (0.0148)
O8: at (2.068, -2.894, -3.238); moved by (-0.098, 0.058, -0.268); force (0.0271, -0.0418, -0.0616); work (-0.0057)
C9: at (4.015, -4.337, -2.221); moved by (-0.049, 0.137, -0.420); force (-0.0289, 0.0414, 0.1593); work (0.0299)
S10: at (2.591, -6.864, 0.071); moved by (-0.243, 0.034, -0.168); force (0.0190, -0.0529, -0.1285); work (-0.0076)
H11: at (-1.143, -0.484, -4.732); moved by (0.135, -0.030, -0.041); force (-0.0218, 0.0480, 0.0169); work (0.0025)
H12: at (-3.380, 3.402, -3.294); moved by (-0.079, 0.158, -0.115); force (0.0337, -0.0265, 0.0233); work (0.0048)
H13: at (-2.101, 5.465, 0.282); moved by (-0.220, -0.159, -0.128); force (-0.0142, 0.0603, -0.0056); work (0.0029)
H14: at (0.701, 3.333, 0.838); moved by (0.177, -0.068, -0.258); force (-0.0623, 0.0182, -0.0072); work (0.0052)
H15: at (-2.758, 0.425, 2.789); moved by (-0.039, 0.016, 0.111); force (0.0068, -0.0198, 0.0074); work (-0.0001)
H16: at (-4.672, 2.856, 2.126); moved by (0.421, 0.168, 0.007); force (-0.1707, 0.0263, -0.0342); work (0.0338)
H17: at (-1.169, 3.153, 5.873); moved by (-0.099, -0.040, 0.349); force (-0.0538, 0.0278, -0.0199); work (0.0014)
H18: at (5.531, -3.186, -1.032); moved by (0.166, 0.093, -0.269); force (-0.0463, -0.0122, -0.0168); work (0.0022)
H19: at (5.184, -5.230, -3.277); moved by (0.166, 0.196, 0.067); force (0.0517, -0.0617, -0.0991); work (0.0051)
H20: at (2.590, -5.551, 1.863); moved by (0.197, -0.186, -0.334); force (-0.0004, 0.0790, 0.1022); work (0.0245)

Sum of the work: 0.4036 hartree. Energy above the relaxed shape: 0.3701 hartree